## Electron affinities of radicals, calculated (gas phase, 298.15 K, ±0.6 kcal/mol)

radical: anion; electron affinity (kcal/mol)
- CC(C)[CH]C(=O)c1cccc(C#N)c1: CC(C)[CH-]C(=O)c1cccc(C#N)c1; 56.0
- CC(C)[CH]C(=O)c1cccc(C(F)(F)F)c1: CC(C)[CH-]C(=O)c1cccc(C(F)(F)F)c1; 53.2
- CC(C)[CH]C(=O)c1cccc(C2CC2)c1: CC(C)[CH-]C(=O)c1cccc(C2CC2)c1; 46.3
- CC(C)[CH]C(=O)c1cccc(CN)c1: CC(C)[CH-]C(=O)c1cccc(CN)c1; 48.1
- CC(C)CC(=O)c1cccc(C[NH])c1: CC(C)CC(=O)c1cccc(C[NH-])c1; 29.4
- CC(C)[CH]C(=O)c1cccc(Cl)c1: CC(C)[CH-]C(=O)c1cccc(Cl)c1; 51.1
- CC(C)[CH]C(=O)c1cccc(N(C)C)c1: CC(C)[CH-]C(=O)c1cccc(N(C)C)c1; 45.0
- CC(C)[CH]C(=O)c1cccc(O)c1: CC(C)[CH-]C(=O)c1cccc(O)c1; 48.4
- CC(C)CC(=O)c1cccc([O])c1: CC(C)CC(=O)c1cccc([O-])c1; 60.3
- CC(C)[CH]C(=O)c1cccc([N+](=O)[O-])c1: CC(C)[CH-]C(=O)c1cccc([N+](=O)[O-])c1; 56.3
- CC(C)[CH]C(=O)c1ccccc1: CC(C)[CH-]C(=O)c1ccccc1; 46.5
- CC(C)c1cccc(C(=O)[CH]Br)c1: CC(C)c1cccc(C(=O)[CH-]Br)c1; 54.5
- CC(C)c1cccc(C(=O)[CH]C#N)c1: CC(C)c1cccc(C(=O)[CH-]C#N)c1; 69.4
- CC(C)c1cccc(C(=O)[CH]Cl)c1: CC(C)c1cccc(C(=O)[CH-]Cl)c1; 52.5